Computed conformers (isolated molecules, atoms numbered as in the SMILES, hydrogens last, from a machine-learned potential, ±0.1 kcal/mol)

C=C[C@@H](N/C=C\OC(C)=O)NC(C)=O:

conformer,shape,ΔE (kcal/mol)
1,C1-C2-C3-N4 15°; C2-C3-N4-C5 74°; C3-N4-C5-C6 125°; C5-C6-O7-C8 -119°; C6-O7-C8-C9 174°,0.00
2,C1-C2-C3-N4 10°; C2-C3-N4-C5 78°; C3-N4-C5-C6 -16°; C5-C6-O7-C8 -145°; C6-O7-C8-C9 179°,3.21
3,C1-C2-C3-N4 133°; C2-C3-N4-C5 -167°; C3-N4-C5-C6 150°; C5-C6-O7-C8 -180°; C6-O7-C8-C9 -180°,3.33
4,C1-C2-C3-N4 134°; C2-C3-N4-C5 -167°; C3-N4-C5-C6 150°; C5-C6-O7-C8 179°; C6-O7-C8-C9 180°,3.36
5,C1-C2-C3-N4 13°; C2-C3-N4-C5 -174°; C3-N4-C5-C6 -148°; C5-C6-O7-C8 177°; C6-O7-C8-C9 178°,3.52

C=C[C@@H](N/C=C/OC(F)(F)F)C(=O)OC:

conformer,shape,ΔE (kcal/mol)
1,C1-C2-C3-N4 -112°; C2-C3-N4-C5 -174°; C3-N4-C5-C6 15°; C5-C6-O7-C8 121°; C6-O7-C8-F9 176°,0.00
2,C1-C2-C3-N4 133°; C2-C3-N4-C5 -63°; C3-N4-C5-C6 -8°; C5-C6-O7-C8 116°; C6-O7-C8-F9 178°,0.03
3,C1-C2-C3-N4 -7°; C2-C3-N4-C5 -83°; C3-N4-C5-C6 -151°; C5-C6-O7-C8 111°; C6-O7-C8-F9 177°,0.87
4,C1-C2-C3-N4 125°; C2-C3-N4-C5 -172°; C3-N4-C5-C6 -9°; C5-C6-O7-C8 117°; C6-O7-C8-F9 178°,1.50
5,C1-C2-C3-N4 14°; C2-C3-N4-C5 76°; C3-N4-C5-C6 -17°; C5-C6-O7-C8 120°; C6-O7-C8-F9 -63°,1.78

C=C[C@@H](N/C=C/OC(F)(F)F)C1CCC1:

conformer,shape,ΔE (kcal/mol)
1,C1-C2-C3-N4 128°; C2-C3-N4-C5 -65°; C3-N4-C5-C6 -10°; C5-C6-O7-C8 113°; C6-O7-C8-F9 177°,0.00
2,C1-C2-C3-N4 124°; C2-C3-N4-C5 -65°; C3-N4-C5-C6 -14°; C5-C6-O7-C8 -117°; C6-O7-C8-F9 64°,0.33
3,C1-C2-C3-N4 121°; C2-C3-N4-C5 73°; C3-N4-C5-C6 -139°; C5-C6-O7-C8 109°; C6-O7-C8-F9 177°,1.68
4,C1-C2-C3-N4 8°; C2-C3-N4-C5 -163°; C3-N4-C5-C6 -139°; C5-C6-O7-C8 176°; C6-O7-C8-F9 179°,2.07
5,C1-C2-C3-N4 -119°; C2-C3-N4-C5 -138°; C3-N4-C5-C6 5°; C5-C6-O7-C8 -109°; C6-O7-C8-F9 -177°,2.36

C=C[C@@H](N/C=C\OC(F)(F)F)C1CCC1:

conformer,shape,ΔE (kcal/mol)
1,C1-C2-C3-N4 -3°; C2-C3-N4-C5 -75°; C3-N4-C5-C6 153°; C5-C6-O7-C8 -134°; C6-O7-C8-F9 -59°,0.00
2,C1-C2-C3-N4 125°; C2-C3-N4-C5 -65°; C3-N4-C5-C6 -148°; C5-C6-O7-C8 -148°; C6-O7-C8-F9 -179°,0.03
3,C1-C2-C3-N4 0°; C2-C3-N4-C5 -79°; C3-N4-C5-C6 152°; C5-C6-O7-C8 -134°; C6-O7-C8-F9 -179°,0.41
4,C1-C2-C3-N4 123°; C2-C3-N4-C5 -67°; C3-N4-C5-C6 -150°; C5-C6-O7-C8 120°; C6-O7-C8-F9 176°,0.53
5,C1-C2-C3-N4 -2°; C2-C3-N4-C5 -77°; C3-N4-C5-C6 149°; C5-C6-O7-C8 130°; C6-O7-C8-F9 178°,0.66

C=C[C@@H](N/C=C\OC(F)(F)F)OC(C)=O:

conformer,shape,ΔE (kcal/mol)
1,C1-C2-C3-N4 -123°; C2-C3-N4-C5 -167°; C3-N4-C5-C6 -152°; C5-C6-O7-C8 -136°; C6-O7-C8-F9 -178°,0.00
2,C1-C2-C3-N4 18°; C2-C3-N4-C5 -168°; C3-N4-C5-C6 -154°; C5-C6-O7-C8 -169°; C6-O7-C8-F9 180°,0.05
3,C1-C2-C3-N4 15°; C2-C3-N4-C5 -169°; C3-N4-C5-C6 -151°; C5-C6-O7-C8 -173°; C6-O7-C8-F9 -179°,1.00
4,C1-C2-C3-N4 107°; C2-C3-N4-C5 54°; C3-N4-C5-C6 146°; C5-C6-O7-C8 156°; C6-O7-C8-F9 180°,1.31

C=C[C@@H](N/C=C\OC(F)(F)F)OC(F)(F)F:

conformer,shape,ΔE (kcal/mol)
1,C1-C2-C3-N4 19°; C2-C3-N4-C5 -171°; C3-N4-C5-C6 -154°; C5-C6-O7-C8 150°; C6-O7-C8-F9 179°,0.00
2,C1-C2-C3-N4 18°; C2-C3-N4-C5 -171°; C3-N4-C5-C6 -153°; C5-C6-O7-C8 -163°; C6-O7-C8-F9 -179°,0.15
3,C1-C2-C3-N4 126°; C2-C3-N4-C5 -175°; C3-N4-C5-C6 -154°; C5-C6-O7-C8 139°; C6-O7-C8-F9 177°,0.80
4,C1-C2-C3-N4 125°; C2-C3-N4-C5 -175°; C3-N4-C5-C6 -155°; C5-C6-O7-C8 -174°; C6-O7-C8-F9 60°,0.96
5,C1-C2-C3-N4 -136°; C2-C3-N4-C5 -163°; C3-N4-C5-C6 -161°; C5-C6-O7-C8 177°; C6-O7-C8-F9 180°,2.73